## Conformers (computed, gas phase, atoms numbered as in the SMILES, hydrogens last, from a machine-learned potential, ±0.1 kcal/mol)

### CO/C(Cc1ccc(OC)cc1)=N/CO

| conformer | shape | relative energy (kcal/mol) |
| --- | --- | --- |
| 1 | C1-O2-C3-C4 179°; O2-C3-C4-C5 -106°; C3-C4-C5-C6 58°; C7-C8-O9-C10 -179°; C3-N13-C14-O15 155° | 0.00 |
| 2 | C1-O2-C3-C4 179°; O2-C3-C4-C5 -109°; C3-C4-C5-C6 55°; C7-C8-O9-C10 180°; C3-N13-C14-O15 153° | 0.01 |
| 3 | C1-O2-C3-C4 177°; O2-C3-C4-C5 -66°; C3-C4-C5-C6 -92°; C7-C8-O9-C10 0°; C3-N13-C14-O15 -73° | 0.19 |
| 4 | C1-O2-C3-C4 178°; O2-C3-C4-C5 -68°; C3-C4-C5-C6 -97°; C7-C8-O9-C10 -180°; C3-N13-C14-O15 -70° | 0.25 |
| 5 | C1-O2-C3-C4 175°; O2-C3-C4-C5 -81°; C3-C4-C5-C6 121°; C7-C8-O9-C10 1°; C3-N13-C14-O15 -114° | 0.34 |

### CO/C(Cc1ccc(OC)cc1)=N\CO

| conformer | shape | relative energy (kcal/mol) |
| --- | --- | --- |
| 1 | C1-O2-C3-C4 -8°; O2-C3-C4-C5 -72°; C3-C4-C5-C6 -42°; C7-C8-O9-C10 -179°; C3-N13-C14-O15 175° | 0.00 |
| 2 | C1-O2-C3-C4 -13°; O2-C3-C4-C5 -71°; C3-C4-C5-C6 142°; C7-C8-O9-C10 -180°; C3-N13-C14-O15 62° | 0.23 |
| 3 | C1-O2-C3-C4 -7°; O2-C3-C4-C5 -73°; C3-C4-C5-C6 -42°; C7-C8-O9-C10 0°; C3-N13-C14-O15 -59° | 0.79 |
| 4 | C1-O2-C3-C4 -1°; O2-C3-C4-C5 178°; C3-C4-C5-C6 78°; C7-C8-O9-C10 0°; C3-N13-C14-O15 172° | 1.98 |

### C[C@H]1CCN[C@H]1[N+](=O)[O-]

| conformer | shape | relative energy (kcal/mol) |
| --- | --- | --- |
| 1 | N5-C6-N7-O8 -145° | 0.00 |
| 2 | N5-C6-N7-O8 26° | 2.82 |